Computed bond lengths and angles of C=CCC[C@H](O)SC (gas phase, atoms numbered as in the SMILES, hydrogens last)

bond: length (Å)
C1=C2: 1.332
C2-C3: 1.498
C3-C4: 1.527
C4-C5: 1.517
C5-O6: 1.414
C5-S7: 1.815
S7-C8: 1.803
C1-H9: 1.081
C1-H10: 1.082
C2-H11: 1.086
C3-H12: 1.091
C3-H13: 1.092
C4-H14: 1.090
C4-H15: 1.092
C5-H16: 1.093
O6-H17: 0.960
C8-H18: 1.087
C8-H19: 1.087
C8-H20: 1.087

angle: value (degrees)
C1-C2-C3: 124.4
C2-C3-C4: 112.6
C3-C4-C5: 114.0
C4-C5-O6: 106.4
C4-C5-S7: 114.8
O6-C5-S7: 112.0
C5-S7-C8: 100.3